# Bonds broken and formed (computed, gas phase, 298.15 K, bond dissociation enthalpies in kcal/mol, ±0.6 kcal/mol)

O=C(O)C1CC(CO)CCC1=O + F (hydrogen fluoride) → O=C1CCC(CO)CC1F + O=CO (formic acid): ΔH 17.5 kcal/mol
  broken: C-C in O=C(O)C1CC(CO)CCC1=O 82.8, F-H in F (hydrogen fluoride) 136.3
  formed: C-F in O=C1CCC(CO)CC1F 103.2, C-H in O=CO (formic acid) 98.4

O=C(O)C1CCC(=O)C(CO)C1 + C (methane) → CO (methanol) + O=CC1CCC(=O)C(CO)C1: ΔH 32.8 kcal/mol
  broken: O-C in O=C(O)C1CCC(=O)C(CO)C1 109.3, C-H in C (methane) 104.7
  formed: O-C in CO (methanol) 91.8, C-H in O=CC1CCC(=O)C(CO)C1 89.4